Tautomers, calculated (isolated molecules, 298.15 K, from a machine-learned potential, ±2 kJ/mol):

tautomer A,tautomer B,ΔH (A to B) (kJ/mol),ΔG (A to B) (kJ/mol)
COC(=O)CC(O)CC(=N)O,COC(=O)CC(O)CC(N)=O,-58.9,-59.7
COC(O)=CC(O)CC(=N)O,COC(=O)CC(O)CC(N)=O,-158.2,-160.3
COC(O)=CC(O)C=C(N)O,COC(=O)CC(O)CC(N)=O,-209.7,-210.3
COC(O)=CC(O)CC(N)=O,COC(=O)CC(O)CC(N)=O,-102.2,-101.4
C=Cc1oc(C=O)cc1C(=C)O,C=Cc1oc(C=O)cc1C(C)=O,-51.4,-53.6
[O-][N+](O)=C1CCCC(Br)N1,O=[N+]([O-])C1CCCC(Br)N1,-33.2,-31.7